## Computed reaction energies (gas phase, 298.15 K, ±0.9 kcal/mol)

reaction: type, ΔH (kcal/mol), ΔG (kcal/mol), log10 K
- C=CCC(=O)C=CC(O)C(=O)OC + C=CC=C ⇌ COC(=O)C(O)C=CC(=O)CC1CC=CCC1: Diels-Alder reaction with 1,3-butadiene, -40.1, -24.3, 17.8
- C=CCC(=O)C=CC(O)C(=O)OC + C=CC=C ⇌ C=CCC(=O)C1CC=CCC1C(O)C(=O)OC: Diels-Alder reaction with 1,3-butadiene, -40.6, -25.3, 18.6